Reaction thermochemistry (computed, isolated molecules, 298.15 K, from a machine-learned potential, ±3 kJ/mol)

reaction	reaction enthalpy (kJ/mol)
CSc1nc(Cl)c[nH]1 + ClCl = ClCSc1nc(Cl)c[nH]1 + Cl	-109.1
CSc1nc(N)c[nH]1 + OO = CS(=O)c1nc(N)c[nH]1 + O	-212.7
CSc1nc(O)c[nH]1 + ClCl = CSc1nc(O)c(Cl)[nH]1 + Cl	-104.3